# Conformers, calculated (gas phase, atoms numbered as in the SMILES, hydrogens last, machine-learned potential, ±0.1 kcal/mol)

## CC(=O)NC(=N)CCC#N

conformer  shape                                                                                                   energy above the lowest (kcal/mol)
1          C1-C2-N4-C5 177°; C2-N4-C5-N6 4°; N4-C5-C7-C8 72°; C5-C7-C8-C9 -71°; hydrogen bond N6-H···O3 2.03 Å     0.00
2          C1-C2-N4-C5 178°; C2-N4-C5-N6 0°; N4-C5-C7-C8 -179°; C5-C7-C8-C9 -180°; hydrogen bond N6-H···O3 2.03 Å  0.17
3          C1-C2-N4-C5 179°; C2-N4-C5-N6 -173°; N4-C5-C7-C8 71°; C5-C7-C8-C9 61°                                   0.57
4          C1-C2-N4-C5 179°; C2-N4-C5-N6 -175°; N4-C5-C7-C8 73°; C5-C7-C8-C9 174°                                  1.19
5          C1-C2-N4-C5 -178°; C2-N4-C5-N6 177°; N4-C5-C7-C8 180°; C5-C7-C8-C9 67°                                  1.99

## COCC(=O)SCCl

conformer  shape                                                                      energy above the lowest (kcal/mol)
1          C1-O2-C3-C4 84°; O2-C3-C4-O5 -166°; C3-C4-S6-C7 -180°; C4-S6-C7-Cl8 88°    0.00
2          C1-O2-C3-C4 -171°; O2-C3-C4-O5 -170°; C3-C4-S6-C7 176°; C4-S6-C7-Cl8 -85°  0.64
3          C1-O2-C3-C4 -85°; O2-C3-C4-O5 167°; C3-C4-S6-C7 -178°; C4-S6-C7-Cl8 -178°  1.56
4          C1-O2-C3-C4 75°; O2-C3-C4-O5 0°; C3-C4-S6-C7 -178°; C4-S6-C7-Cl8 178°      3.39
5          C1-O2-C3-C4 74°; O2-C3-C4-O5 7°; C3-C4-S6-C7 -177°; C4-S6-C7-Cl8 -167°     3.44

## N#CCCOCBr

conformer  shape                                                   energy above the lowest (kcal/mol)
1          C2-C3-C4-O5 -66°; C3-C4-O5-C6 170°; C4-O5-C6-Br7 71°    0.00
2          C2-C3-C4-O5 178°; C3-C4-O5-C6 -180°; C4-O5-C6-Br7 -73°  0.08
3          C2-C3-C4-O5 66°; C3-C4-O5-C6 176°; C4-O5-C6-Br7 71°     0.84
4          C2-C3-C4-O5 176°; C3-C4-O5-C6 117°; C4-O5-C6-Br7 -71°   0.96
5          C2-C3-C4-O5 -52°; C3-C4-O5-C6 -53°; C4-O5-C6-Br7 -62°   1.27